# Computed electron affinities of radicals (gas phase, 298.15 K, ±2 kJ/mol)

radical: anion, electron affinity (kJ/mol)
- CC(C)(C)C1CCC1[CH]C#N: CC(C)(C)C1CCC1[CH-]C#N, 148